Conformers (computed, gas phase, atoms numbered as in the SMILES, hydrogens last, machine-learned potential, ±0.4 kJ/mol):

**CS(=O)(=O)CNC(=O)Cc1ccc(N)cc1**

conformer	shape	ΔE (kJ/mol)
1	C1-S2-C5-N6 67°; S2-C5-N6-C7 -98°; C5-N6-C7-O8 -16°; N6-C7-C9-C10 -89°; C7-C9-C10-C11 -80°	0.0
2	C1-S2-C5-N6 65°; S2-C5-N6-C7 -97°; C5-N6-C7-O8 -14°; N6-C7-C9-C10 -89°; C7-C9-C10-C11 96°	0.2
3	C1-S2-C5-N6 71°; S2-C5-N6-C7 -95°; C5-N6-C7-O8 -3°; N6-C7-C9-C10 -1°; C7-C9-C10-C11 96°	0.9

**CS(=O)(=O)CNC(=O)Cc1ccncc1**

conformer	shape	ΔE (kJ/mol)
1	C1-S2-C5-N6 69°; S2-C5-N6-C7 -98°; C5-N6-C7-O8 -14°; N6-C7-C9-C10 -91°; C7-C9-C10-C11 -80°	0.0
2	C1-S2-C5-N6 67°; S2-C5-N6-C7 -98°; C5-N6-C7-O8 -13°; N6-C7-C9-C10 -91°; C7-C9-C10-C11 97°	0.0
3	C1-S2-C5-N6 74°; S2-C5-N6-C7 -93°; C5-N6-C7-O8 -6°; N6-C7-C9-C10 -2°; C7-C9-C10-C11 -75°	1.6

**CS(=O)(=O)OCC(=O)NCF**

conformer	shape	ΔE (kJ/mol)
1	C1-S2-O5-C6 -148°; S2-O5-C6-C7 -94°; O5-C6-C7-O8 -164°; C6-C7-N9-C10 -178°; C7-N9-C10-F11 94°; hydrogen bond N9-H···O4 2.13 Å	0.0
2	C1-S2-O5-C6 -110°; S2-O5-C6-C7 84°; O5-C6-C7-O8 96°; C6-C7-N9-C10 169°; C7-N9-C10-F11 -87°; hydrogen bond N9-H···O4 2.07 Å	5.6
3	C1-S2-O5-C6 -114°; S2-O5-C6-C7 79°; O5-C6-C7-O8 9°; C6-C7-N9-C10 177°; C7-N9-C10-F11 -89°	8.7
4	C1-S2-O5-C6 115°; S2-O5-C6-C7 -71°; O5-C6-C7-O8 -24°; C6-C7-N9-C10 -5°; C7-N9-C10-F11 74°	12.9

**C[S@](=O)CC(=O)NCC#N**

conformer	shape	ΔE (kJ/mol)
1	C1-S2-C4-C5 53°; S2-C4-C5-O6 -126°; C4-C5-N7-C8 -170°; C5-N7-C8-C9 77°; hydrogen bond N7-H···O3 1.92 Å	0.0
2	C1-S2-C4-C5 55°; S2-C4-C5-O6 -130°; C4-C5-N7-C8 -179°; C5-N7-C8-C9 -113°; hydrogen bond N7-H···O3 1.94 Å	6.8
3	C1-S2-C4-C5 176°; S2-C4-C5-O6 137°; C4-C5-N7-C8 -177°; C5-N7-C8-C9 97°; hydrogen bond N7-H···O3 1.99 Å	11.3
4	C1-S2-C4-C5 177°; S2-C4-C5-O6 132°; C4-C5-N7-C8 176°; C5-N7-C8-C9 -87°; hydrogen bond N7-H···O3 1.98 Å	11.4